Proton affinities, calculated (isolated molecules, 298.15 K, machine-learned potential, ±2 kJ/mol)

CC(=O)Nc1cnccc1C(C)=O

ion formed: atom, proton affinity (kJ/mol)
CC(=O)Nc1c[nH+]ccc1C(C)=O: N, 943.0
CC(=O)c1ccncc1NC(C)=[OH+]: O, 890.4

CC(=O)Nc1cnccc1C(N)=O

CC(=O)Nc1c[nH+]ccc1C(N)=O: N, 944.7
CC(=O)Nc1cnccc1C(N)=[OH+]: O, 908.9
CC(=[OH+])Nc1cnccc1C(N)=O: O, 901.0

CC(=O)Nc1cnccc1C=O

CC(=O)Nc1c[nH+]ccc1C=O: N, 930.6
CC(=[OH+])Nc1cnccc1C=O: O, 875.3

CC(=O)Nc1cnccc1CN

CC(=O)Nc1c[nH+]ccc1CN: N, 974.7
CC(=O)Nc1cnccc1C[NH3+]: N, 959.5
CC(=[OH+])Nc1cnccc1CN: O, 914.0

CC(=O)Nc1cnccc1CO

CC(=O)Nc1c[nH+]ccc1CO: N, 961.7
CC(=[OH+])Nc1cnccc1CO: O, 898.5

CC(=O)Nc1cnccc1Cl

CC(=O)Nc1c[nH+]ccc1Cl: N, 942.8
CC(=[OH+])Nc1cnccc1Cl: O, 862.8